**Conformers (calculated, gas phase, atoms numbered as in the SMILES, hydrogens last, ±0.4 kJ/mol)**

CC(=O)/C=C/[C@@H](O)CN

conformer  shape                                                                                                                        ΔE (kJ/mol)
1          C1-C2-C4-C5 -177°; C4-C5-C6-O7 -1°; C5-C6-O7-H16 161°; C5-C6-C8-N9 -176°; C6-C8-N9-H19 161°; hydrogen bond O7-H···N9 2.16 Å  0.00
2          C1-C2-C4-C5 178°; C4-C5-C6-O7 -4°; C5-C6-O7-H16 160°; C5-C6-C8-N9 -176°; C6-C8-N9-H19 -80°; hydrogen bond O7-H···N9 2.16 Å   0.03
3          C1-C2-C4-C5 2°; C4-C5-C6-O7 136°; C5-C6-O7-H16 157°; C5-C6-C8-N9 -171°; C6-C8-N9-H19 160°; hydrogen bond O7-H···N9 2.13 Å    1.95
4          C1-C2-C4-C5 3°; C4-C5-C6-O7 131°; C5-C6-O7-H16 86°; C5-C6-C8-N9 -69°; C6-C8-N9-H19 -156°; hydrogen bond O7-H···N9 2.17 Å     6.43
5          C1-C2-C4-C5 0°; C4-C5-C6-O7 125°; C5-C6-O7-H16 -61°; C5-C6-C8-N9 -178°; C6-C8-N9-H19 52°                                     9.17

CC(=O)/C=C\[C@@H](O)CN

conformer  shape                                                                                                                         ΔE (kJ/mol)
1          C1-C2-C4-C5 -167°; C4-C5-C6-O7 157°; C5-C6-O7-H16 160°; C5-C6-C8-N9 -174°; C6-C8-N9-H19 -79°; hydrogen bond O7-H···N9 2.17 Å  0.00
2          C1-C2-C4-C5 162°; C4-C5-C6-O7 71°; C5-C6-O7-H16 -69°; C5-C6-C8-N9 -60°; C6-C8-N9-H19 -60°; hydrogen bond O7-H···O3 1.95 Å     1.87
3          C1-C2-C4-C5 162°; C4-C5-C6-O7 71°; C5-C6-O7-H16 -71°; C5-C6-C8-N9 179°; C6-C8-N9-H19 51°; hydrogen bond O7-H···O3 1.97 Å      4.71
4          C1-C2-C4-C5 -165°; C4-C5-C6-O7 153°; C5-C6-O7-H16 86°; C5-C6-C8-N9 -68°; C6-C8-N9-H19 -158°; hydrogen bond O7-H···N9 2.16 Å   5.41
5          C1-C2-C4-C5 163°; C4-C5-C6-O7 66°; C5-C6-O7-H16 -69°; C5-C6-C8-N9 60°; C6-C8-N9-H19 -171°; hydrogen bond O7-H···O3 1.92 Å     6.34

CN(C)[C@@H]1C[C@@H](N)CCC1=O

conformer  shape                                  ΔE (kJ/mol)
1          C1-N2-C4-C5 -57°; C5-C6-N7-H22 -179°   0.00
2          C1-N2-C4-C5 -57°; C5-C6-N7-H22 -63°    0.94
3          C1-N2-C4-C5 -73°; C5-C6-N7-H22 -61°    8.04
4          C1-N2-C4-C5 -73°; C5-C6-N7-H22 -172°   15.31
5          C1-N2-C4-C5 -177°; C5-C6-N7-H22 -171°  16.37

CN(C)[C@@H]1C[C@H](N)CCC1=O

conformer  shape                                 ΔE (kJ/mol)
1          C1-N2-C4-C5 -167°; C5-C6-N7-H22 179°  0.00
2          C1-N2-C4-C5 54°; C5-C6-N7-H22 179°    5.28
3          C1-N2-C4-C5 -73°; C5-C6-N7-H22 57°    6.17
4          C1-N2-C4-C5 -172°; C5-C6-N7-H22 -65°  6.33
5          C1-N2-C4-C5 -50°; C5-C6-N7-H22 58°    6.43

C1C[C@@H]2S[C@@H]2C1

conformer  shape                    ΔE (kJ/mol)
1          differs in other angles  0.00
2          differs in other angles  20.58

CC(=O)c1ncon1

conformer  shape             ΔE (kJ/mol)
1          C1-C2-C4-N5 180°  0.00
2          C1-C2-C4-N5 0°    3.69